Calculated isomers (isolated molecules, 298.15 K, ±0.3 kcal/mol):

**C15H24BrNO3S**

isomer: ΔH relative to the lowest isomer listed (kcal/mol)
CC[C@]1(C)CC[C@@H](OC)[C@H](OC)[C@H]1OCc1cc(Br)sn1: 0.0
CC[C@]1(C)CC[C@H](OC)[C@H](OC)[C@H]1OCc1cc(Br)sn1: 0.9
CC[C@]1(C)CC[C@@H](OC)[C@H](OC)[C@@H]1OCc1cc(Br)sn1: 2.2
CC[C@]1(C)CC[C@H](OC)[C@H](OC)[C@@H]1OCc1cc(Br)sn1: 3.0

**C13H17ClF3N3O4**

CCOc1cc(C)c(N(/C=N/O)C(C)=O)n1C[C@](O)(Cl)C(F)(F)F: 0.0
CCOc1cc(C)c(N(/C=N\O)C(C)=O)n1C[C@](O)(Cl)C(F)(F)F: 5.6

**C2H6BNO3**

N=C(O)CB(O)O: 0.0
OB(O)[N@]1C[C@@H]1O: 19.6
OC/N=C/B(O)O: 23.2
OB(O)[C@H]1N[C@H]1O: 31.8
C/C(=N\O)B(O)O: 37.6
O/N=C\CB(O)O: 39.6
OB(O)[C@H]1C[N@@]1O: 64.5
O=[N+]([O-])BCCO: 144.6